# Reaction thermochemistry (computed, gas phase, 298.15 K, ±0.019 to 0.05 eV)

{"reaction": "N#CC1CC1c1cccs1 + hydrogen ([H][H]) ⇌ CC(C#N)Cc1cccs1", "reaction_enthalpy_ev": -1.566, "delta_g_ev": -1.226}
{"reaction": "N#CC1CC1c1cccs1 + chlorine (ClCl) ⇌ N#CC1(Cl)CC1c1cccs1 + hydrogen chloride (Cl)", "reaction_enthalpy_ev": -1.016, "delta_g_ev": -0.986}
{"reaction": "N#CC1CC1c1cccs1 + nitric acid (O[N+](=O)[O-]) ⇌ N#CC1CC1c1ccc([N+](=O)[O-])s1 + water (O)", "reaction_enthalpy_ev": -1.108, "delta_g_ev": -1.047}
{"reaction": "N#CC1CC1c1cccs1 + hydrogen ([H][H]) ⇌ N#CCCCc1cccs1", "reaction_enthalpy_ev": -1.584, "delta_g_ev": -1.229}
{"reaction": "N#CC1CC1c1cccs1 + chlorine (ClCl) ⇌ N#CC1CC1(Cl)c1cccs1 + hydrogen chloride (Cl)", "reaction_enthalpy_ev": -1.138, "delta_g_ev": -1.103}
{"reaction": "N#CC1CC1c1cccs1 + water (O) ⇌ NC(=O)C1CC1c1cccs1", "reaction_enthalpy_ev": -0.883, "delta_g_ev": -0.430}
{"reaction": "N#CC1CC1c1cccs1 + chlorine (ClCl) ⇌ N#CC1CC1c1sccc1Cl + hydrogen chloride (Cl)", "reaction_enthalpy_ev": -1.217, "delta_g_ev": -1.193}
{"reaction": "N#CC1CC1c1cccs1 + methane (C) ⇌ hydrogen cyanide (C#N) + CC1CC1c1cccs1", "reaction_enthalpy_ev": 0.387, "delta_g_ev": 0.376}
{"reaction": "CP(C)N(c1cn[nH]c1)S(=O)(=O)c1nnc[nH]1 + chlorine (ClCl) ⇌ CP(C)N(c1cn[nH]c1Cl)S(=O)(=O)c1nnc[nH]1 + hydrogen chloride (Cl)", "reaction_enthalpy_ev": -1.113, "delta_g_ev": -1.081}
{"reaction": "CP(C)N(c1cn[nH]c1)S(=O)(=O)c1nnc[nH]1 + chlorine (ClCl) ⇌ CP(CCl)N(c1cn[nH]c1)S(=O)(=O)c1nnc[nH]1 + hydrogen chloride (Cl)", "reaction_enthalpy_ev": -1.084, "delta_g_ev": -1.067}
{"reaction": "CP(C)N(c1cn[nH]c1)S(=O)(=O)c1nnc[nH]1 + nitric acid (O[N+](=O)[O-]) ⇌ CP(C)N(c1c[nH]nc1[N+](=O)[O-])S(=O)(=O)c1nnc[nH]1 + water (O)", "reaction_enthalpy_ev": -1.024, "delta_g_ev": -0.932}
{"reaction": "CP(C)N(c1cn[nH]c1)S(=O)(=O)c1nnc[nH]1 + chlorine (ClCl) ⇌ CP(C)N(c1cn[nH]c1)S(=O)(=O)c1nnc(Cl)[nH]1 + hydrogen chloride (Cl)", "reaction_enthalpy_ev": -1.066, "delta_g_ev": -1.042}
{"reaction": "CP(C)N(c1cn[nH]c1)S(=O)(=O)c1nnc[nH]1 + nitric acid (O[N+](=O)[O-]) ⇌ CP(C)N(c1cn[nH]c1[N+](=O)[O-])S(=O)(=O)c1nnc[nH]1 + water (O)", "reaction_enthalpy_ev": -1.016, "delta_g_ev": -0.942}
{"reaction": "C=Cc1ccnc(C(N)=O)n1 + bromine (BrBr) ⇌ NC(=O)c1nccc(C(Br)CBr)n1", "reaction_enthalpy_ev": -1.108, "delta_g_ev": -0.607}
{"reaction": "C=Cc1ccnc(C(N)=O)n1 + hydrogen ([H][H]) ⇌ CCc1ccnc(C(N)=O)n1", "reaction_enthalpy_ev": -1.239, "delta_g_ev": -0.878}
{"reaction": "C=Cc1ccnc(C(N)=O)n1 + hydrogen bromide (Br) ⇌ CC(Br)c1ccnc(C(N)=O)n1", "reaction_enthalpy_ev": -0.664, "delta_g_ev": -0.194}
{"reaction": "C=Cc1ccnc(C(N)=O)n1 + nitric acid (O[N+](=O)[O-]) ⇌ C=Cc1nc(C(N)=O)ncc1[N+](=O)[O-] + water (O)", "reaction_enthalpy_ev": -0.983, "delta_g_ev": -0.925}
{"reaction": "C=Cc1ccnc(C(N)=O)n1 + hydrogen chloride (Cl) ⇌ NC(=O)c1nccc(CCCl)n1", "reaction_enthalpy_ev": -0.577, "delta_g_ev": -0.115}
{"reaction": "C=Cc1ccnc(C(N)=O)n1 + chlorine (ClCl) ⇌ C=Cc1nc(C(N)=O)ncc1Cl + hydrogen chloride (Cl)", "reaction_enthalpy_ev": -1.177, "delta_g_ev": -1.156}
{"reaction": "C=Cc1ccnc(C(N)=O)n1 + water (O) ⇌ C=Cc1ccnc(C(=O)O)n1 + ammonia (N)", "reaction_enthalpy_ev": 0.156, "delta_g_ev": 0.173}
{"reaction": "C=Cc1ccnc(C(N)=O)n1 + water (O) ⇌ NC(=O)c1nccc(CCO)n1", "reaction_enthalpy_ev": -0.425, "delta_g_ev": 0.073}
{"reaction": "NCc1cc2cccc(-c3ccccc3)c2[nH]1 + nitric acid (O[N+](=O)[O-]) ⇌ NCc1cc2cccc(-c3ccc([N+](=O)[O-])cc3)c2[nH]1 + water (O)", "reaction_enthalpy_ev": -1.341, "delta_g_ev": -1.270}
{"reaction": "NCc1cc2cccc(-c3ccccc3)c2[nH]1 + methane (C) ⇌ methylamine (CN) + Cc1cc2cccc(-c3ccccc3)c2[nH]1", "reaction_enthalpy_ev": 0.229, "delta_g_ev": 0.127}
{"reaction": "NCc1cc2cccc(-c3ccccc3)c2[nH]1 + chlorine (ClCl) ⇌ NC(Cl)c1cc2cccc(-c3ccccc3)c2[nH]1 + hydrogen chloride (Cl)", "reaction_enthalpy_ev": -1.469, "delta_g_ev": -1.432}
{"reaction": "NCc1cc2cccc(-c3ccccc3)c2[nH]1 + nitric acid (O[N+](=O)[O-]) ⇌ NCc1cc2c([N+](=O)[O-])ccc(-c3ccccc3)c2[nH]1 + water (O)", "reaction_enthalpy_ev": -1.406, "delta_g_ev": -1.339}
{"reaction": "NCc1cc2cccc(-c3ccccc3)c2[nH]1 + chlorine (ClCl) ⇌ NCc1cc2c(Cl)ccc(-c3ccccc3)c2[nH]1 + hydrogen chloride (Cl)", "reaction_enthalpy_ev": -1.323, "delta_g_ev": -1.305}
{"reaction": "NCc1cc2cccc(-c3ccccc3)c2[nH]1 + chlorine (ClCl) ⇌ NCc1[nH]c2c(-c3ccccc3)cccc2c1Cl + hydrogen chloride (Cl)", "reaction_enthalpy_ev": -1.231, "delta_g_ev": -1.212}
{"reaction": "CCC(=O)Nc1cccc(C2CC2)c1 + nitric acid (O[N+](=O)[O-]) ⇌ CCC(=O)Nc1cc(C2CC2)ccc1[N+](=O)[O-] + water (O)", "reaction_enthalpy_ev": -1.401, "delta_g_ev": -1.318}
{"reaction": "CCC(=O)Nc1cccc(C2CC2)c1 + chlorine (ClCl) ⇌ CC(Cl)C(=O)Nc1cccc(C2CC2)c1 + hydrogen chloride (Cl)", "reaction_enthalpy_ev": -1.321, "delta_g_ev": -1.263}
{"reaction": "CCC(=O)Nc1cccc(C2CC2)c1 + chlorine (ClCl) ⇌ CCC(=O)Nc1cccc(C2CC2)c1Cl + hydrogen chloride (Cl)", "reaction_enthalpy_ev": -1.294, "delta_g_ev": -1.261}
{"reaction": "CCC(=O)Nc1cccc(C2CC2)c1 + hydrogen ([H][H]) ⇌ CCCc1cccc(NC(=O)CC)c1", "reaction_enthalpy_ev": -1.550, "delta_g_ev": -1.227}
{"reaction": "CCC(=O)Nc1cccc(C2CC2)c1 + chlorine (ClCl) ⇌ O=C(CCCl)Nc1cccc(C2CC2)c1 + hydrogen chloride (Cl)", "reaction_enthalpy_ev": -1.217, "delta_g_ev": -1.161}
{"reaction": "CCC(=O)Nc1cccc(C2CC2)c1 + chlorine (ClCl) ⇌ CCC(=O)Nc1cc(C2CC2)ccc1Cl + hydrogen chloride (Cl)", "reaction_enthalpy_ev": -1.341, "delta_g_ev": -1.314}
{"reaction": "CCC(=O)Nc1cccc(C2CC2)c1 + water (O) ⇌ propionic acid (CCC(=O)O) + Nc1cccc(C2CC2)c1", "reaction_enthalpy_ev": 0.066, "delta_g_ev": -0.004}
{"reaction": "CCC(=O)Nc1cccc(C2CC2)c1 + hydrogen ([H][H]) ⇌ CCC(=O)Nc1cccc(C(C)C)c1", "reaction_enthalpy_ev": -1.595, "delta_g_ev": -1.253}
{"reaction": "COC(=O)CNc1cccc(C#N)c1 + chlorine (ClCl) ⇌ COC(=O)CNc1cc(C#N)ccc1Cl + hydrogen chloride (Cl)", "reaction_enthalpy_ev": -1.285, "delta_g_ev": -1.261}
{"reaction": "COC(=O)CNc1cccc(C#N)c1 + methane (C) ⇌ hydrogen cyanide (C#N) + COC(=O)CNc1cccc(C)c1", "reaction_enthalpy_ev": 0.425, "delta_g_ev": 0.380}
{"reaction": "COC(=O)CNc1cccc(C#N)c1 + chlorine (ClCl) ⇌ COC(=O)C(Cl)Nc1cccc(C#N)c1 + hydrogen chloride (Cl)", "reaction_enthalpy_ev": -1.280, "delta_g_ev": -1.243}
{"reaction": "COC(=O)CNc1cccc(C#N)c1 + chlorine (ClCl) ⇌ N#Cc1cccc(NCC(=O)OCCl)c1 + hydrogen chloride (Cl)", "reaction_enthalpy_ev": -1.189, "delta_g_ev": -1.144}
{"reaction": "COC(=O)CNc1cccc(C#N)c1 + water (O) ⇌ COC(=O)CNc1cccc(C(N)=O)c1", "reaction_enthalpy_ev": -0.755, "delta_g_ev": -0.259}
{"reaction": "COC(=O)CNc1cccc(C#N)c1 + water (O) ⇌ methanol (CO) + N#Cc1cccc(NCC(=O)O)c1", "reaction_enthalpy_ev": 0.246, "delta_g_ev": 0.193}
{"reaction": "COC(=O)CNc1cccc(C#N)c1 + chlorine (ClCl) ⇌ COC(=O)CNc1cc(Cl)cc(C#N)c1 + hydrogen chloride (Cl)", "reaction_enthalpy_ev": -1.236, "delta_g_ev": -1.213}
{"reaction": "COC(=O)CNc1cccc(C#N)c1 + nitric acid (O[N+](=O)[O-]) ⇌ COC(=O)CNc1cccc(C#N)c1[N+](=O)[O-] + water (O)", "reaction_enthalpy_ev": -1.020, "delta_g_ev": -0.940}
{"reaction": "CCCNS(=O)(=O)CN(C)C + chlorine (ClCl) ⇌ CN(C)CS(=O)(=O)NCCCCl + hydrogen chloride (Cl)", "reaction_enthalpy_ev": -1.243, "delta_g_ev": -1.181}
{"reaction": "CCCNS(=O)(=O)CN(C)C + methane (C) ⇌ ethane (CC) + CCNS(=O)(=O)CN(C)C", "reaction_enthalpy_ev": 0.119, "delta_g_ev": 0.082}
{"reaction": "CCCNS(=O)(=O)CN(C)C + chlorine (ClCl) ⇌ CCCNS(=O)(=O)CN(C)CCl + hydrogen chloride (Cl)", "reaction_enthalpy_ev": -1.442, "delta_g_ev": -1.404}
{"reaction": "FCN=CCS + chlorine (ClCl) ⇌ FC(Cl)N=CCS + hydrogen chloride (Cl)", "reaction_enthalpy_ev": -1.257, "delta_g_ev": -1.227}
{"reaction": "FCN=CCS + chlorine (ClCl) ⇌ FCN=CC(S)Cl + hydrogen chloride (Cl)", "reaction_enthalpy_ev": -1.143, "delta_g_ev": -1.121}
{"reaction": "FCN=CCS + hydrogen ([H][H]) ⇌ FCNCCS", "reaction_enthalpy_ev": -1.041, "delta_g_ev": -0.657}
{"reaction": "FCN=CCS + methane (C) ⇌ CC=NCF + methanethiol (CS)", "reaction_enthalpy_ev": 0.116, "delta_g_ev": 0.035}
{"reaction": "FCN=CCS + methane (C) ⇌ C=NCF + CCS", "reaction_enthalpy_ev": 0.334, "delta_g_ev": 0.264}